**Computed conformers (gas phase, atoms numbered as in the SMILES, hydrogens last, machine-learned potential, ±0.004 eV)**

**OB(O)/C=C/C=C/[SiH3]**

conformer	shape	relative energy (eV)
1	H9-O1-B2-O3 180°; O1-B2-O3-H10 0°; O1-B2-C4-C5 177°; C4-C5-C6-C7 178°	0.000
2	H9-O1-B2-O3 0°; O1-B2-O3-H10 179°; O1-B2-C4-C5 177°; C4-C5-C6-C7 -179°	0.018
3	H9-O1-B2-O3 0°; O1-B2-O3-H10 0°; O1-B2-C4-C5 -179°; C4-C5-C6-C7 -180°	0.104
4	H9-O1-B2-O3 178°; O1-B2-O3-H10 175°; O1-B2-C4-C5 161°; C4-C5-C6-C7 178°	0.117

**OB(O)/C=C/C=C\[SiH3]**

conformer	shape	relative energy (eV)
1	H9-O1-B2-O3 0°; O1-B2-O3-H10 -180°; O1-B2-C4-C5 2°; C4-C5-C6-C7 180°	0.000
2	H9-O1-B2-O3 180°; O1-B2-O3-H10 0°; O1-B2-C4-C5 1°; C4-C5-C6-C7 179°	0.014
3	H9-O1-B2-O3 0°; O1-B2-O3-H10 0°; O1-B2-C4-C5 1°; C4-C5-C6-C7 -179°	0.102

**OB(O)/C=C\C=C/c1ccc(Cl)cc1**

conformer	shape	relative energy (eV)
1	H15-O1-B2-O3 0°; O1-B2-O3-H16 180°; O1-B2-C4-C5 -3°; C4-C5-C6-C7 172°; C6-C7-C8-C9 -40°	0.000
2	H15-O1-B2-O3 175°; O1-B2-O3-H16 -1°; O1-B2-C4-C5 -26°; C4-C5-C6-C7 165°; C6-C7-C8-C9 -36°	0.024
3	H15-O1-B2-O3 0°; O1-B2-O3-H16 0°; O1-B2-C4-C5 -4°; C4-C5-C6-C7 173°; C6-C7-C8-C9 -40°	0.117

**OB(O)/C=C\C=C/c1ccc(F)cc1**

conformer	shape	relative energy (eV)
1	H15-O1-B2-O3 0°; O1-B2-O3-H16 -180°; O1-B2-C4-C5 2°; C4-C5-C6-C7 -174°; C6-C7-C8-C9 -140°	0.000
2	H15-O1-B2-O3 -175°; O1-B2-O3-H16 1°; O1-B2-C4-C5 25°; C4-C5-C6-C7 -164°; C6-C7-C8-C9 -147°	0.022

**OB(O)/C=C\C=C\c1ccc(F)cc1**

conformer	shape	relative energy (eV)
1	H15-O1-B2-O3 -180°; O1-B2-O3-H16 0°; O1-B2-C4-C5 -178°; C4-C5-C6-C7 179°; C6-C7-C8-C9 -179°	0.000
2	H15-O1-B2-O3 0°; O1-B2-O3-H16 0°; O1-B2-C4-C5 180°; C4-C5-C6-C7 -180°; C6-C7-C8-C9 -1°	0.122
3	H15-O1-B2-O3 -174°; O1-B2-O3-H16 -177°; O1-B2-C4-C5 43°; C4-C5-C6-C7 -177°; C6-C7-C8-C9 -176°	0.136

**OB(O)/C=C/C=C/c1cccs1**

conformer	shape	relative energy (eV)
1	H13-O1-B2-O3 0°; O1-B2-O3-H14 -180°; O1-B2-C4-C5 0°; C4-C5-C6-C7 180°; C6-C7-C8-C9 179°	0.000
2	H13-O1-B2-O3 -180°; O1-B2-O3-H14 0°; O1-B2-C4-C5 179°; C4-C5-C6-C7 179°; C6-C7-C8-C9 -4°	0.049
3	H13-O1-B2-O3 0°; O1-B2-O3-H14 179°; O1-B2-C4-C5 178°; C4-C5-C6-C7 -23°; C6-C7-C8-C9 176°	0.161
4	H13-O1-B2-O3 0°; O1-B2-O3-H14 0°; O1-B2-C4-C5 -179°; C4-C5-C6-C7 -19°; C6-C7-C8-C9 177°	0.251